Calculated deprotonation enthalpies (gas phase, 298.15 K, ±2 kJ/mol)

CC(C)c1cc(-c2ccccc2)n[nH]1:

ion formed: atom | deprotonation enthalpy (kJ/mol)
CC(C)c1cc(-c2ccccc2)n[n-]1: N | 1449.5

NCC(=O)CC(O)c1ccccc1:

N[CH-]C(=O)CC(O)c1ccccc1: C | 1459.1
NCC(=O)[CH-]C(O)c1ccccc1: C | 1462.6
NCC(=O)CC([O-])c1ccccc1: O | 1489.0
[NH-]CC(=O)CC(O)c1ccccc1: N | 1594.8

CC(=O)c1ccc2ccc(C(=O)O)nc2c1:

CC(=O)c1ccc2ccc(C(=O)[O-])nc2c1: O | 1414.4
[CH2-]C(=O)c1ccc2ccc(C(=O)O)nc2c1: C | 1467.6

Nc1ccc(C2CCC2=O)cc1:

Nc1ccc([C-]2CCC2=O)cc1: C | 1466.1
Nc1ccc(C2C[CH-]C2=O)cc1: C | 1514.1
[NH-]c1ccc(C2CCC2=O)cc1: N | 1521.3

CN(CCCc1ccc2ccccc2c1)C1CCC(O)C1:

CN(CCCc1ccc2ccccc2c1)C1CCC([O-])C1: O | 1538.1

CC(C)c1cc(O)n[nH]1:

CC(C)c1cc(O)n[n-]1: N | 1471.4
CC(C)c1cc([O-])n[nH]1: O | 1494.7